## Calculated electron affinities of radicals (isolated molecules, 298.15 K, ±0.5 kcal/mol)

radical,anion,electron affinity (kcal/mol)
C=CC[C](C=O)C=CN(C)C,C=CC[C-](C=O)C=CN(C)C,32.8
C=C[C](N)C=O,C=C[C-](N)C=O,34.4
C=CC([NH])C=O,C=CC([NH-])C=O,39.5
C=CCC=C[CH]C=O,C=CCC=C[CH-]C=O,43.0
C=CC=C[C](C=O)c1ccc(N)cc1,C=CC=C[C-](C=O)c1ccc(N)cc1,43.9
C=CCC=C[C](C=O)c1ccc(C)cc1,C=CCC=C[C-](C=O)c1ccc(C)cc1,46.5
C=CC=CC(C=O)c1ccc([NH])cc1,C=CC=CC(C=O)c1ccc([NH-])cc1,46.6
C=CC=C[C](C=O)CC=C,C=CC=C[C-](C=O)CC=C,47.3
[CH2]S(=O)C=CC(C=O)CC=C,C=CCC(C=O)C=CS([CH2-])=O,49.8
C=C[C](S)C=O,C=C[C-](S)C=O,50.2
CC#C[C](C=O)C=CCCl,CC#C[C-](C=O)C=CCCl,54.4
C=C[C]([SiH3])C=O,C=C[C-]([SiH3])C=O,55.6
CC#C[C](C=O)C=CB(O)O,CC#C[C-](C=O)C=CB(O)O,56.9
C=CC[C](C=O)C=CS(C)=O,C=CC[C-](C=O)C=CS(C)=O,62.0
C=CC([S])C=O,C=CC([S-])C=O,63.8
CC#C[C](C=O)C=CC#N,CC#C[C-](C=O)C=CC#N,64.6
CC#CC(C=O)C=CB([O])O,CC#CC(C=O)C=CB([O-])O,79.4